## Conformers (computed, isolated molecules, atoms numbered as in the SMILES, hydrogens last, from a machine-learned potential, ±0.004 eV)

### OC[C@@]12CCCC[C@H]1CCCNC2

conformer	shape	ΔE (eV)
1	H14-O1-C2-C3 69°; O1-C2-C3-C4 70°; C2 on C3 axial; C13 on C3 equatorial; C9 on C8 equatorial; hydrogen bond O1-H···N12 2.13 Å	0.000
2	H14-O1-C2-C3 168°; O1-C2-C3-C4 57°; C2 on C3 axial; C13 on C3 equatorial; C9 on C8 equatorial	0.098
3	H14-O1-C2-C3 -178°; O1-C2-C3-C4 -178°; C2 on C3 axial; C13 on C3 equatorial; C9 on C8 equatorial	0.152
4	H14-O1-C2-C3 63°; O1-C2-C3-C4 53°; C2 on C3 axial; C13 on C3 equatorial; C9 on C8 equatorial	0.182
5	H14-O1-C2-C3 78°; O1-C2-C3-C4 -173°; C2 on C3 axial; C13 on C3 equatorial; C9 on C8 equatorial; hydrogen bond N12-H···O1 2.11 Å	0.223

### OC[C@@]12CCCC[C@H]1CCNC2

conformer	shape	ΔE (eV)
1	H13-O1-C2-C3 -180°; O1-C2-C3-C4 174°; C2 on C3 axial; C12 on C3 equatorial; C9 on C8 equatorial; C2 on C3 axial; C4 on C3 equatorial; C7 on C8 equatorial; hydrogen bond N11-H···O1 2.19 Å	0.000
2	H13-O1-C2-C3 82°; O1-C2-C3-C4 172°; C2 on C3 axial; C12 on C3 equatorial; C9 on C8 equatorial; C2 on C3 axial; C4 on C3 equatorial; C7 on C8 equatorial; hydrogen bond N11-H···O1 2.24 Å	0.037
3	H13-O1-C2-C3 80°; O1-C2-C3-C4 66°	0.104
4	H13-O1-C2-C3 167°; O1-C2-C3-C4 57°	0.137
5	H13-O1-C2-C3 -174°; O1-C2-C3-C4 64°	0.178

### OC[C@@]12CCCC[C@@H]1N(/C=C/C1CCCCC1)CC2

conformer	shape	ΔE (eV)
1	H20-O1-C2-C3 -172°; O1-C2-C3-C4 -61°; C8-N9-C10-C11 -9°; C10-C11-C12-C13 -119°	0.000
2	H20-O1-C2-C3 -174°; O1-C2-C3-C4 -61°; C8-N9-C10-C11 153°; C10-C11-C12-C13 128°	0.010
3	H20-O1-C2-C3 66°; O1-C2-C3-C4 60°; C8-N9-C10-C11 -147°; C10-C11-C12-C13 113°	0.026
4	H20-O1-C2-C3 70°; O1-C2-C3-C4 -64°; C8-N9-C10-C11 -11°; C10-C11-C12-C13 120°	0.033
5	H20-O1-C2-C3 -73°; O1-C2-C3-C4 -177°; C8-N9-C10-C11 -11°; C10-C11-C12-C13 116°	0.088

### OC[C@@]12CCCC[C@H]1N(/C=C/C1CCCCC1)CC2

conformer	shape	ΔE (eV)
1	H20-O1-C2-C3 43°; O1-C2-C3-C4 176°; C8-N9-C10-C11 -143°; C10-C11-C12-C13 117°; C2 on C3 axial; C19 on C3 equatorial; N9 on C8 equatorial; C11 on C12 equatorial	0.000
2	H20-O1-C2-C3 43°; O1-C2-C3-C4 176°; C8-N9-C10-C11 -144°; C10-C11-C12-C13 -124°; C2 on C3 axial; C19 on C3 equatorial; N9 on C8 equatorial; C11 on C12 equatorial	0.023
3	H20-O1-C2-C3 41°; O1-C2-C3-C4 179°; C8-N9-C10-C11 1°; C10-C11-C12-C13 124°; C2 on C3 axial; C19 on C3 equatorial; N9 on C8 equatorial; C11 on C12 equatorial	0.082
4	H20-O1-C2-C3 -70°; O1-C2-C3-C4 64°; C8-N9-C10-C11 -151°; C10-C11-C12-C13 115°; C2 on C3 axial; C19 on C3 equatorial; N9 on C8 equatorial; C11 on C12 equatorial	0.097
5	H20-O1-C2-C3 -175°; O1-C2-C3-C4 -57°; C8-N9-C10-C11 -150°; C10-C11-C12-C13 114°; C2 on C3 axial; C19 on C3 equatorial; N9 on C8 equatorial; C11 on C12 equatorial	0.195